## Bond lengths and angles, computed (gas phase, atoms numbered as in the SMILES, hydrogens last)

### CN(C)[C@@H]1NC[C@H]2CCCC[C@@]23CCN(Cc2cn[nH]n2)C[C@@H]13

bond	length (Å)
C1-N2	1.453
N2-C3	1.450
N2-C4	1.451
C4-N5	1.467
N5-C6	1.459
C6-C7	1.516
C7-C8	1.524
C8-C9	1.526
C9-C10	1.526
C10-C11	1.529
C11-C12	1.540
C12-C13	1.540
C13-C14	1.524
C14-N15	1.455
N15-C16	1.454
C16-C17	1.492
C17:C18	1.403
C18:N19	1.331
N19:N20	1.323
N20:N21	1.325
N15-C22	1.460
C22-C23	1.523
C23-C4	1.536
C12-C7	1.543
N21:C17	1.333
C23-C12	1.546
C1-H24	1.096
C1-H25	1.090
C1-H26	1.088
C3-H27	1.101
C3-H28	1.090
C3-H29	1.090
C4-H30	1.098
N5-H31	1.013
C6-H32	1.091
C6-H33	1.101
C7-H34	1.098
C8-H35	1.094
C8-H36	1.093
C9-H37	1.094
C9-H38	1.091
C10-H39	1.093
C10-H40	1.091
C11-H41	1.095
C11-H42	1.090
C13-H43	1.091
C13-H44	1.090
C14-H45	1.092
C14-H46	1.104
C16-H47	1.101
C16-H48	1.092
C18-H49	1.074
N20-H50	1.003
C22-H51	1.088
C22-H52	1.102
C23-H53	1.094

angle	value (degrees)
C1-N2-C3	110.6
C1-N2-C4	115.4
C3-N2-C4	112.5
N2-C4-N5	112.3
N2-C4-C23	111.7
N5-C4-C23	109.3
C4-N5-C6	111.5
N5-C6-C7	108.9
C6-C7-C8	113.3
C6-C7-C12	112.4
C8-C7-C12	112.1
C7-C8-C9	110.2
C8-C9-C10	111.6
C9-C10-C11	112.0

### C[Si](C)(C)C(F)(F)[C@@H]1CCCC[C@@H]1CC1CCCC1

bond	length (Å)
C1-Si2	1.865
Si2-C3	1.860
Si2-C4	1.866
Si2-C5	1.929
C5-F6	1.385
C5-F7	1.393
C5-C8	1.519
C8-C9	1.530
C9-C10	1.526
C10-C11	1.525
C11-C12	1.526
C12-C13	1.535
C13-C14	1.533
C14-C15	1.529
C15-C16	1.534
C16-C17	1.522
C17-C18	1.529
C18-C19	1.543
C13-C8	1.540
C19-C15	1.553
C1-H20	1.090
C1-H21	1.091
C1-H22	1.091
C3-H23	1.089
C3-H24	1.091
C3-H25	1.090
C4-H26	1.092
C4-H27	1.091
C4-H28	1.089
C8-H29	1.097
C9-H30	1.091
C9-H31	1.090
C10-H32	1.094
C10-H33	1.091
C11-H34	1.093
C11-H35	1.091
C12-H36	1.089
C12-H37	1.095
C13-H38	1.096
C14-H39	1.093
C14-H40	1.090
C15-H41	1.096
C16-H42	1.090
C16-H43	1.095
C17-H44	1.089
C17-H45	1.093
C18-H46	1.091
C18-H47	1.089
C19-H48	1.090
C19-H49	1.090

angle	value (degrees)
C1-Si2-C3	111.2
C1-Si2-C4	111.8
C1-Si2-C5	107.3
C3-Si2-C4	109.3
C3-Si2-C5	105.4
C4-Si2-C5	111.6
Si2-C5-F6	108.6
Si2-C5-F7	105.1
Si2-C5-C8	120.5
F6-C5-F7	104.3
F6-C5-C8	110.4
F7-C5-C8	106.5
C5-C8-C9	112.0
C5-C8-C13	115.2

### COCOC(=O)[C@@H](O)C#N

bond	length (Å)
C1-O2	1.424
O2-C3	1.361
C3-O4	1.461
O4-C5	1.318
C5=O6	1.205
C5-C7	1.530
C7-O8	1.391
C7-C9	1.479
C9#N10	1.156
C1-H11	1.092
C1-H12	1.089
C1-H13	1.084
C3-H14	1.085
C3-H15	1.092
C7-H16	1.091
O8-H17	0.967

angle	value (degrees)
C1-O2-C3	113.2
O2-C3-O4	108.0
C3-O4-C5	115.2
O4-C5-O6	126.4
O4-C5-C7	112.2
O6-C5-C7	121.4
C5-C7-O8	110.2
C5-C7-C9	108.4
O8-C7-C9	112.0
C7-C9-N10	178.8

### C#CC/C=N/CS(C)(=O)=O

bond	length (Å)
C1#C2	1.204
C2-C3	1.462
C3-C4	1.500
C4=N5	1.269
N5-C6	1.441
C6-S7	1.792
S7-C8	1.762
S7=O9	1.434
S7=O10	1.433
C1-H11	1.062
C3-H12	1.088
C3-H13	1.093
C4-H14	1.093
C6-H15	1.088
C6-H16	1.095
C8-H17	1.086
C8-H18	1.087
C8-H19	1.086

angle	value (degrees)
C1-C2-C3	178.2
C2-C3-C4	111.3
C3-C4-N5	120.8
C4-N5-C6	116.0
N5-C6-S7	110.1
C6-S7-C8	103.6
C6-S7-O9	107.5
C6-S7-O10	106.8
C8-S7-O9	108.4
C8-S7-O10	109.0
O9-S7-O10	120.4